Bond strengths of CC(=O)Oc1cccc(C=CCCO)c1 (computed, gas phase, 298.15 K, ±3 kJ/mol):

bond,radicals formed,bond dissociation enthalpy (kJ/mol)
C-C,[CH2]C=Cc1cccc(OC(C)=O)c1 + [CH2]O,288.8
C-O,C[C]=O (acetyl radical) + [O]c1cccc(C=CCCO)c1,320.8
C-H,CC(=O)Oc1cccc(C=C[CH]CO)c1 + [H] (hydrogen atom),349.7
C-C,[CH3] (methyl radical) + O=[C]Oc1cccc(C=CCCO)c1,391.4
C-H,CC(=O)Oc1cccc(C=CC[CH]O)c1 + [H] (hydrogen atom),398.5
C-O,[CH2]CC=Cc1cccc(OC(C)=O)c1 + [OH] (hydroxyl radical),400.8
C-H,[CH2]C(=O)Oc1cccc(C=CCCO)c1 + [H] (hydrogen atom),411.6
C-O,CC([O])=O + OCCC=Cc1c[c]ccc1,419.5
C-C,[CH]=Cc1cccc(OC(C)=O)c1 + [CH2]CO,429.7
C-H,CC(=O)Oc1cccc([C]=CCCO)c1 + [H] (hydrogen atom),439.2
O-H,CC(=O)Oc1cccc(C=CCC[O])c1 + [H] (hydrogen atom),447.2
C-H,CC(=O)Oc1cccc(C=[C]CCO)c1 + [H] (hydrogen atom),452.7
C-H,CC(=O)Oc1[c]c(C=CCCO)ccc1 + [H] (hydrogen atom),464.6
C-H,CC(=O)Oc1c[c]cc(C=CCCO)c1 + [H] (hydrogen atom),472.5
C-H,CC(=O)Oc1cc[c]c(C=CCCO)c1 + [H] (hydrogen atom),475.5
C-H,CC(=O)Oc1[c]ccc(C=CCCO)c1 + [H] (hydrogen atom),478.9
C-C,CC(=O)Oc1c[c]ccc1 + [CH]=CCCO,491.5